## Computed enthalpies of homolysis (gas phase, 298.15 K, some bonds left out, ±1.8 kJ/mol)

### CC(=O)OC(=S)CS

| bond | radicals formed | enthalpy of homolysis (kJ/mol) |
| --- | --- | --- |
| C-S | [CH2]C(=S)OC(C)=O + [SH] | 245 |
| C-O | C[C]=O + [O]C(=S)CS | 275 |
| C-H | CC(=O)OC(=S)[CH]S + [H] | 326 |
| C-C | CC(=O)O[C]=S + [CH2]S | 336 |
| C-O | CC([O])=O + S=[C]CS | 357 |
| S-H | CC(=O)OC(=S)C[S] + [H] | 366 |
| C-C | [CH3] + O=[C]OC(=S)CS | 383 |
| C-H | [CH2]C(=O)OC(=S)CS + [H] | 408 |

### CC(=O)OC(C)=S

| bond | radicals formed | enthalpy of homolysis (kJ/mol) |
| --- | --- | --- |
| C-O | C[C]=O + CC([O])=S | 268 |
| C-O | CC([O])=O + C[C]=S | 351 |
| C-H | [CH2]C(=S)OC(C)=O + [H] | 362 |
| C-C | CC(=O)O[C]=S + [CH3] | 367 |
| C-C | [CH3] + CC(=S)O[C]=O | 378 |
| C-H | [CH2]C(=O)OC(C)=S + [H] | 415 |

### CC(=O)OCC(=S)[N+](=O)[O-]

| bond | radicals formed | enthalpy of homolysis (kJ/mol) |
| --- | --- | --- |
| C-N | CC(=O)OC[C]=S + O=[N+][O-] | 196 |
| C-O | CC([O])=O + [CH2]C(=S)[N+](=O)[O-] | 282 |
| C-H | CC(=O)O[CH]C(=S)[N+](=O)[O-] + [H] | 326 |
| C-C | [CH2]OC(C)=O + O=[N+]([O-])[C]=S | 360 |
| C-C | [CH3] + O=[C]OCC(=S)[N+](=O)[O-] | 405 |
| C-H | [CH2]C(=O)OCC(=S)[N+](=O)[O-] + [H] | 413 |
| C-O | C[C]=O + [O]CC(=S)[N+](=O)[O-] | 423 |

### CC(=O)OCC(=S)c1ccc(F)cc1

| bond | radicals formed | enthalpy of homolysis (kJ/mol) |
| --- | --- | --- |
| C-O | CC([O])=O + [CH2]C(=S)c1ccc(F)cc1 | 293 |
| C-H | CC(=O)O[CH]C(=S)c1ccc(F)cc1 + [H] | 333 |
| C-C | [CH2]OC(C)=O + Fc1ccc([C]=S)cc1 | 336 |
| C-C | [CH3] + O=[C]OCC(=S)c1ccc(F)cc1 | 400 |
| C-H | [CH2]C(=O)OCC(=S)c1ccc(F)cc1 + [H] | 413 |
| C-C | CC(=O)OC[C]=S + Fc1cc[c]cc1 | 415 |
| C-O | C[C]=O + [O]CC(=S)c1ccc(F)cc1 | 416 |
| C-H | CC(=O)OCC(=S)c1[c]cc(F)cc1 + [H] | 472 |
| C-H | CC(=O)OCC(=S)c1c[c]c(F)cc1 + [H] | 483 |
| C-F | CC(=O)OCC(=S)c1cc[c]cc1 + [F] | 531 |

### CC(=O)OCC=S

| bond | radicals formed | enthalpy of homolysis (kJ/mol) |
| --- | --- | --- |
| C-O | CC([O])=O + [CH2]C=S | 284 |
| C-H | CC(=O)O[CH]C=S + [H] | 323 |
| C-C | [CH2]OC(C)=O + [CH]=S | 349 |
| C-H | CC(=O)OC[C]=S + [H] | 382 |
| C-C | [CH3] + O=[C]OCC=S | 402 |
| C-H | [CH2]C(=O)OCC=S + [H] | 413 |
| C-O | C[C]=O + [O]CC=S | 419 |

### CC(=S)B(O)O

| bond | radicals formed | enthalpy of homolysis (kJ/mol) |
| --- | --- | --- |
| C-C | [CH3] + OB(O)[C]=S | 335 |
| C-H | [CH2]C(=S)B(O)O + [H] | 341 |
| C-B | C[C]=S + O[B]O | 410 |
| O-H | CC(=S)B([O])O + [H] | 466 |

### CC(=S)C(=O)O

| bond | radicals formed | enthalpy of homolysis (kJ/mol) |
| --- | --- | --- |
| C-H | [CH2]C(=S)C(=O)O + [H] | 347 |
| C-C | C[C]=S + O=[C]O | 347 |
| C-C | [CH3] + O=C(O)[C]=S | 358 |
| O-H | CC(=S)C([O])=O + [H] | 449 |

### CC(=S)C(C)(C)C

| bond | radicals formed | enthalpy of homolysis (kJ/mol) |
| --- | --- | --- |
| C-C | C[C](C)C(C)=S + [CH3] | 282 |
| C-C | C[C]=S + C[C](C)C | 333 |
| C-C | [CH3] + CC(C)(C)[C]=S | 346 |
| C-H | [CH2]C(=S)C(C)(C)C + [H] | 347 |
| C-H | [CH2]C(C)(C)C(C)=S + [H] | 426 |